**Isomers (calculated, isolated molecules, 298.15 K)**

**C6H9F (±0.7 kJ/mol)**

| isomer | relative enthalpy (kJ/mol) |
| --- | --- |
| C[C@@H]1C[C@@H]1/C=C/F | 8.1 |
| C[C@@H]1C[C@H]1/C=C/F | 5.9 |
| C[C@@H]1C[C@@H]1/C=C\F | 4.3 |
| C[C@@H]1C[C@H]1/C=C\F | 0.0 |

**C7H9ClF3NO (±1 kJ/mol)**

| isomer | relative enthalpy (kJ/mol) |
| --- | --- |
| C=C[C@@H](CCl)N/C=C/OC(F)(F)F | 6.8 |
| C=C[C@@H](CCl)N/C=C\OC(F)(F)F | 0.0 |

**C13H15NO3 (±1.1 kJ/mol)**

| isomer | relative enthalpy (kJ/mol) |
| --- | --- |
| C=C(CC)CO/C=C/c1ccc([N+](=O)[O-])cc1 | 3.7 |
| C=C(CC)CO/C=C\c1ccc([N+](=O)[O-])cc1 | 0.0 |

**C11H20O2 (±1 kJ/mol)**

| isomer | relative enthalpy (kJ/mol) |
| --- | --- |
| C=C(CCO)CO/C=C\C(C)(C)C | 7.9 |
| C=C(CCO)CO/C=C/C(C)(C)C | 0.0 |

**C15H23N3O3S2 (±1.4 kJ/mol)**

| isomer | relative enthalpy (kJ/mol) |
| --- | --- |
| C[C@@H]1CC[C@@H](C(C)(C)C)[C@](C)(SC(=O)OC(=O)c2nnsn2)C1 | 21.5 |
| C[C@@H]1CC[C@H](C(C)(C)C)[C@](C)(SC(=O)OC(=O)c2nnsn2)C1 | 12.9 |
| C[C@@H]1CC[C@H](C(C)(C)C)[C@@](C)(SC(=O)OC(=O)c2nnsn2)C1 | 12.4 |
| C[C@@H]1CC[C@@H](C(C)(C)C)[C@@](C)(SC(=O)OC(=O)c2nnsn2)C1 | 0.0 |

**C8H13NO3S (±2 kJ/mol)**

| isomer | relative enthalpy (kJ/mol) |
| --- | --- |
| CS[C@@H]1CCN(OC(C)=O)C(=O)C1 | 13.3 |
| CS(=O)(=O)N1C[C@@H](C2CC2)CC1=O | 0.0 |